**Computed bonds broken and formed (isolated molecules, 298.15 K, bond dissociation enthalpies in kJ/mol, ±3 kJ/mol)**

CC(=O)c1cccc(NCN(C)C)c1 + chlorine (ClCl) -> hydrogen chloride (Cl) + CN(C)CNc1cccc(C(=O)CCl)c1
Broken: H-C in CC(=O)c1cccc(NCN(C)C)c1 404, Cl-Cl in chlorine (ClCl) 242
Formed: H-Cl in hydrogen chloride (Cl) 431, C-Cl in CN(C)CNc1cccc(C(=O)CCl)c1 320
ΔH = 646 - 751 = -105 kJ/mol